Geometry, calculated (gas phase, Å, at the energy minimum)

CN(c1ccnnc1)[C@H]1NC[C@@H]2CC[C@@H]2N1, C11H17N5

Rotational constants (GHz): 1.217, 0.304, 0.264

33
CN(c1ccnnc1)[C@H]1NC[C@@H]2CC[C@@H]2N1 C11H17N5
H 0.10 2.68 0.52
H 1.51 -1.76 0.04
H -0.09 -0.84 0.67
H 1.51 2.74 1.57
N -0.26 0.17 -1.12
H -2.35 -0.99 1.07
H -1.12 0.92 1.94
H -1.72 -2.38 -2.43
C 4.61 0.00 1.03
H 3.53 1.84 1.27
N -1.30 0.85 0.94
C -2.83 0.02 -0.77
H -3.38 0.91 -1.05
H 1.74 2.63 -0.18
C 3.46 0.79 1.02
H -3.93 -1.94 -0.51
C -3.37 -1.35 -1.24
N 1.06 0.86 0.75
C 2.36 -1.19 0.38
C -1.55 -0.28 -1.60
N 4.64 -1.29 0.75
C -1.91 -1.78 -1.54
C 2.26 0.18 0.72
H -1.45 -2.28 -0.68
C -2.50 0.04 0.71
H -3.32 0.47 1.28
C -0.15 0.20 0.33
H 5.57 0.44 1.28
H -1.67 0.07 -2.62
H -0.10 1.12 -1.46
N 3.49 -1.88 0.41
C 1.11 2.31 0.66
H -3.95 -1.27 -2.15

CN(c1ccnnn1)[C@]1(C(=O)O)CCSCO1, C9H12N4O3S

Rotational constants (GHz): 0.935, 0.294, 0.274

29
CN(c1ccnnn1)[C@]1(C(=O)O)CCSCO1 C9H12N4O3S
C 0.52 2.34 1.98
N -0.86 -1.87 -0.36
O 0.59 -1.23 2.03
H 2.71 -0.10 -1.26
C -1.17 1.25 -0.11
H 0.02 1.84 2.81
C 0.03 0.52 0.51
H 1.74 -1.85 -2.50
H 1.91 1.44 -0.93
H 0.26 -1.72 2.80
C -0.39 -0.39 1.68
C 0.23 -3.35 -2.27
N -1.39 -3.03 -0.69
H 1.45 0.50 -2.37
N 0.75 -0.23 -0.52
S -0.60 3.55 1.27
O -1.41 -0.25 2.30
H -2.58 2.85 0.18
C -1.82 2.32 0.75
C 0.26 -1.42 -0.95
C 0.85 -2.17 -1.98
H 1.39 2.87 2.35
O 1.00 1.40 1.04
H -0.80 1.72 -1.03
N -0.87 -3.79 -1.63
H 0.60 -4.01 -3.03
H -2.29 1.89 1.63
C 1.76 0.44 -1.32
H -1.90 0.49 -0.38